**Conformers (computed, gas phase, atoms numbered as in the SMILES, hydrogens last, ±0.4 kJ/mol)**

CC(C)[C@]1(CCc2nccnn2)CCC[C@H](C(F)F)C1:

| conformer | shape | energy above the lowest (kJ/mol) |
| --- | --- | --- |
| 1 | C1-C2-C4-C5 47°; C2-C4-C5-C6 55°; C4-C5-C6-C7 81°; C5-C6-C7-N8 -123°; C15-C16-C17-F18 178°; C2 on C4 equatorial; C5 on C4 axial; C17 on C16 equatorial | 0.0 |
| 2 | C1-C2-C4-C5 48°; C2-C4-C5-C6 57°; C4-C5-C6-C7 179°; C5-C6-C7-N8 83°; C15-C16-C17-F18 59°; C2 on C4 equatorial; C5 on C4 axial; C17 on C16 equatorial | 2.5 |
| 3 | C1-C2-C4-C5 -180°; C2-C4-C5-C6 -47°; C4-C5-C6-C7 -68°; C5-C6-C7-N8 -60°; C15-C16-C17-F18 -66°; C2 on C4 equatorial; C5 on C4 axial; C17 on C16 equatorial | 4.2 |
| 4 | C1-C2-C4-C5 -43°; C2-C4-C5-C6 -63°; C4-C5-C6-C7 -171°; C5-C6-C7-N8 75°; C15-C16-C17-F18 59°; C2 on C4 equatorial; C5 on C4 axial; C17 on C16 equatorial | 8.2 |
| 5 | C1-C2-C4-C5 62°; C2-C4-C5-C6 70°; C4-C5-C6-C7 -73°; C5-C6-C7-N8 125°; C15-C16-C17-F18 -66°; C2 on C4 equatorial; C5 on C4 axial; C17 on C16 equatorial | 9.2 |

FC(F)(F)[C@]12CCCC[C@H]1CNCO2:

| conformer | shape | energy above the lowest (kJ/mol) |
| --- | --- | --- |
| 1 | F1-C2-C5-C6 -54° | 0.0 |
| 2 | F1-C2-C5-C6 -57°; C2 on C5 axial; O14 on C5 equatorial; C11 on C10 axial; C2 on C5 equatorial; C6 on C5 axial; C9 on C10 equatorial | 4.4 |
| 3 | F1-C2-C5-C6 175° | 13.3 |
| 4 | F1-C2-C5-C6 65° | 23.8 |

FC(F)(F)[C@]12CCCC[C@@H]1CNCO2:

| conformer | shape | energy above the lowest (kJ/mol) |
| --- | --- | --- |
| 1 | F1-C2-C5-C6 57°; C2 on C5 axial; O14 on C5 equatorial; C11 on C10 equatorial; C2 on C5 axial; C6 on C5 equatorial; C9 on C10 equatorial | 0.0 |
| 2 | F1-C2-C5-C6 -65°; C2 on C5 axial; O14 on C5 equatorial; C11 on C10 equatorial; C2 on C5 axial; C6 on C5 equatorial; C9 on C10 equatorial | 14.6 |
| 3 | F1-C2-C5-C6 -68° | 15.2 |
| 4 | F1-C2-C5-C6 63° | 28.4 |

CCOc1cnc(OCc2ccc3cc(CN)ccc3c2)cn1:

| conformer | shape | energy above the lowest (kJ/mol) |
| --- | --- | --- |
| 1 | C1-C2-O3-C4 179°; C2-O3-C4-C5 -180°; N6-C7-O8-C9 -11°; C7-O8-C9-C10 -75°; O8-C9-C10-C11 -62° | 0.0 |
| 2 | C1-C2-O3-C4 -178°; C2-O3-C4-C5 179°; N6-C7-O8-C9 -12°; C7-O8-C9-C10 -71°; O8-C9-C10-C11 -50° | 0.3 |
| 3 | C1-C2-O3-C4 178°; C2-O3-C4-C5 180°; N6-C7-O8-C9 -7°; C7-O8-C9-C10 -72°; O8-C9-C10-C11 148° | 1.1 |
| 4 | C1-C2-O3-C4 -179°; C2-O3-C4-C5 178°; N6-C7-O8-C9 -2°; C7-O8-C9-C10 179°; O8-C9-C10-C11 -70° | 1.3 |
| 5 | C1-C2-O3-C4 179°; C2-O3-C4-C5 179°; N6-C7-O8-C9 -1°; C7-O8-C9-C10 177°; O8-C9-C10-C11 -66° | 1.9 |

CSCC(=O)C[C@H](O)P(C)C:

| conformer | shape | energy above the lowest (kJ/mol) |
| --- | --- | --- |
| 1 | C1-S2-C3-C4 68°; S2-C3-C4-O5 -95°; C3-C4-C6-C7 -167°; C4-C6-C7-O8 -62°; C6-C7-O8-H20 62°; hydrogen bond O8-H···O5 2.06 Å | 0.0 |
| 2 | C1-S2-C3-C4 -67°; S2-C3-C4-O5 106°; C3-C4-C6-C7 126°; C4-C6-C7-O8 -58°; C6-C7-O8-H20 -30° | 6.2 |
| 3 | C1-S2-C3-C4 68°; S2-C3-C4-O5 -106°; C3-C4-C6-C7 121°; C4-C6-C7-O8 63°; C6-C7-O8-H20 -38°; hydrogen bond O8-H···O5 1.99 Å | 6.6 |
| 4 | C1-S2-C3-C4 -65°; S2-C3-C4-O5 107°; C3-C4-C6-C7 126°; C4-C6-C7-O8 -59°; C6-C7-O8-H20 -39° | 7.7 |
| 5 | C1-S2-C3-C4 67°; S2-C3-C4-O5 -103°; C3-C4-C6-C7 107°; C4-C6-C7-O8 -60°; C6-C7-O8-H20 168° | 10.6 |

C[C@H](CO)OC(=O)COC(F)(F)F:

| conformer | shape | energy above the lowest (kJ/mol) |
| --- | --- | --- |
| 1 | C1-C2-C3-O4 -171°; C2-C3-O4-H20 -44°; C1-C2-O5-C6 -149°; C2-O5-C6-O7 3°; O5-C6-C8-O9 -177°; hydrogen bond O4-H···O7 2.29 Å | 0.0 |
| 2 | C1-C2-C3-O4 -171°; C2-C3-O4-H20 -43°; C1-C2-O5-C6 -150°; C2-O5-C6-O7 1°; O5-C6-C8-O9 179°; hydrogen bond O4-H···O7 2.25 Å | 0.6 |
| 3 | C1-C2-C3-O4 147°; C2-C3-O4-H20 50°; C1-C2-O5-C6 -170°; C2-O5-C6-O7 -4°; O5-C6-C8-O9 -177°; hydrogen bond O4-H···O7 1.94 Å | 1.2 |
| 4 | C1-C2-C3-O4 -172°; C2-C3-O4-H20 -39°; C1-C2-O5-C6 -149°; C2-O5-C6-O7 0°; O5-C6-C8-O9 -13°; hydrogen bond O4-H···O7 2.22 Å | 1.6 |
| 5 | C1-C2-C3-O4 -56°; C2-C3-O4-H20 -58°; C1-C2-O5-C6 -147°; C2-O5-C6-O7 -1°; O5-C6-C8-O9 -10° | 1.9 |